Electron affinities of radicals, computed (gas phase, 298.15 K, ±1.8 kJ/mol):

radical	anion	electron affinity (kJ/mol)
C=CC(=O)[CH]Cl	C=CC(=O)[CH-]Cl	206